# Geometry, calculated (isolated molecules, Å, at the energy minimum)

## C=Cc1ccc(C(=O)N[C@@H]2CCCCc3nn[nH]c32)c2cnoc12, C17H17N5O2

Rotational constants (GHz): 0.499, 0.125, 0.111

41
C17H17N5O2
H 3.65 -3.82 -0.77
N -2.02 4.29 -0.95
H 1.60 -2.58 1.12
H 1.32 0.23 -3.25
C -2.80 0.99 2.07
H -4.21 2.47 3.71
C -2.05 0.24 1.16
H 0.06 -1.14 0.45
C -1.52 3.13 -1.24
H 0.03 -3.62 -0.68
C -3.87 3.07 2.87
C -1.54 0.81 -0.00
O -0.68 0.40 -2.18
C 3.33 -1.05 -1.23
H 1.69 -4.30 0.81
C -4.19 4.37 2.84
N 4.06 -0.13 -1.91
H 5.00 -1.81 -0.22
C -3.08 2.35 1.88
H 3.74 -1.23 0.84
H 0.23 -1.89 -2.37
C 2.05 -1.06 -1.75
C -0.73 0.06 -1.00
H -1.90 -0.81 1.36
N 3.31 0.44 -2.81
C 0.79 -1.80 -1.44
N 2.10 -0.12 -2.72
C -1.82 2.16 -0.22
C 3.92 -1.80 -0.08
H 3.92 -3.66 0.95
C 1.89 -3.32 0.36
H -3.19 0.51 2.95
H -4.78 4.80 3.63
C 3.40 -3.22 0.10
H -3.88 5.02 2.03
H -0.97 2.99 -2.15
C -2.56 2.89 0.70
O -2.69 4.16 0.28
C 1.02 -3.20 -0.89
H 1.46 -3.81 -1.68
N -0.07 -1.03 -0.54

## C1CC[C@@H]2NC[C@@H]3NCC[C@@H]3[C@H]2C1, C11H20N2

Rotational constants (GHz): 1.381, 0.659, 0.511

33
C11H20N2
C -1.02 0.63 0.82
C 0.86 -0.18 2.35
H 2.46 -0.92 1.33
H 2.54 0.09 -3.23
H 1.63 1.14 0.25
H -1.43 1.06 -1.87
C -0.17 0.16 -0.36
H -2.84 0.23 -0.35
N 1.48 -0.76 1.16
C 1.95 0.47 -2.40
C 2.15 -0.39 -1.16
H -2.57 -1.99 0.49
H -0.46 -0.87 -0.62
H 0.13 -0.46 -3.07
C -2.51 -1.23 1.27
C -0.64 -0.08 2.12
C 1.31 0.11 0.01
N -1.27 -1.40 2.04
H 1.05 -0.83 3.20
H 1.25 0.82 2.57
C -0.37 1.03 -1.60
H 0.33 1.19 -3.64
H -0.08 2.06 -1.36
H -1.08 0.47 2.96
H -0.92 1.72 0.91
H -3.13 0.86 1.26
H 1.86 -1.42 -1.37
H 2.31 1.49 -2.20
C -2.48 0.20 0.67
H 3.21 -0.40 -0.87
H -0.63 -1.99 1.52
H -3.38 -1.36 1.92
C 0.47 0.54 -2.78

## C#CCc1cc(Br)on1, C6H4BrNO

Rotational constants (GHz): 3.098, 0.502, 0.442

13
C6H4BrNO
O -1.69 1.99 0.30
H 3.21 -2.08 0.79
H -0.76 -1.92 -0.59
H -0.99 -1.71 1.14
C -0.41 -1.37 0.29
H 0.89 0.86 -1.34
C 1.01 -1.66 0.49
C 2.18 -1.88 0.64
C -0.67 0.09 0.09
N -1.68 0.65 0.71
C 0.02 1.02 -0.73
Br -0.45 3.86 -1.23
C -0.67 2.16 -0.55